Conformers (calculated, isolated molecules, atoms numbered as in the SMILES, hydrogens last, ±0.4 kJ/mol)

CC(=O)[C@H]1CCCN1C

conformer	shape	relative energy (kJ/mol)
1	C1-C2-C4-C5 -79°	0.0
2	C1-C2-C4-C5 -170°	6.1
3	C1-C2-C4-C5 66°	7.5
4	C1-C2-C4-C5 -173°	11.2
5	C1-C2-C4-C5 176°	17.4

CC(=O)[C@H]1CCCN1C(C)(C)C

conformer	shape	relative energy (kJ/mol)
1	C1-C2-C4-C5 -72°; C7-N8-C9-C10 -65°	0.0
2	C1-C2-C4-C5 -159°; C7-N8-C9-C10 53°	7.8
3	C1-C2-C4-C5 -166°; C7-N8-C9-C10 -68°	8.0
4	C1-C2-C4-C5 86°; C7-N8-C9-C10 53°	8.5

CC(=O)[C@H]1CCCNCS[C@H]1OC(F)(F)F

conformer	shape	relative energy (kJ/mol)
1	C1-C2-C4-C5 -172°; S10-C11-O12-C13 -101°; C11-O12-C13-F14 56°	0.0
2	C1-C2-C4-C5 -80°; S10-C11-O12-C13 -103°; C11-O12-C13-F14 57°	3.0
3	C1-C2-C4-C5 49°; S10-C11-O12-C13 -103°; C11-O12-C13-F14 176°	5.0

CC(=O)[C@H]1CCCNCS[C@@H]1OC(F)(F)F

conformer	shape	relative energy (kJ/mol)
1	C1-C2-C4-C5 85°; S10-C11-O12-C13 83°; C11-O12-C13-F14 172°	0.0
2	C1-C2-C4-C5 80°; S10-C11-O12-C13 131°; C11-O12-C13-F14 176°	5.7
3	C1-C2-C4-C5 94°; S10-C11-O12-C13 96°; C11-O12-C13-F14 -176°	6.3
4	C1-C2-C4-C5 -69°; S10-C11-O12-C13 92°; C11-O12-C13-F14 63°	9.8
5	C1-C2-C4-C5 95°; S10-C11-O12-C13 96°; C11-O12-C13-F14 63°	9.9

CC(=O)[C@H]1CCCO[C@@H](/N=N/C2CCCCC2)C1

conformer	shape	relative energy (kJ/mol)
1	C1-C2-C4-C5 67°; O8-C9-N10-N11 -142°; N10-N11-C12-C13 -126°; N11 on C12 equatorial	0.0
2	C1-C2-C4-C5 52°; O8-C9-N10-N11 -144°; N10-N11-C12-C13 119°; N11 on C12 equatorial	3.6
3	C1-C2-C4-C5 -63°; O8-C9-N10-N11 -147°; N10-N11-C12-C13 -128°; N11 on C12 equatorial	5.6
4	C1-C2-C4-C5 175°; O8-C9-N10-N11 -144°; N10-N11-C12-C13 -14°; N11 on C12 equatorial	6.2